Enthalpies of homolysis, computed (gas phase, 298.15 K, machine-learned potential, ±2 kJ/mol)

NC(=O)C1CCO1

bond: radicals formed; enthalpy of homolysis (kJ/mol)
C-C: N[C]=O + [CH]1CCO1; 361.3
C-H: NC(=O)[C]1CCO1 + [H]; 371.1
C-H: NC(=O)C1C[CH]O1 + [H]; 403.1
C-H: NC(=O)C1[CH]CO1 + [H]; 426.8
C-N: [NH2] + O=[C]C1CCO1; 429.0
N-H: [NH]C(=O)C1CCO1 + [H]; 488.0

CC(C)(C)CNC(=O)NCN

C-C: C[C](C)C + [CH2]NC(=O)NCN; 341.6
C-N: [CH2]NC(=O)NCC(C)(C)C + [NH2]; 348.7
C-N: CC(C)(C)CNC([NH])=O + [CH2]N; 363.3
C-C: [CH3] + C[C](C)CNC(=O)NCN; 369.2
C-N: [CH2]C(C)(C)C + [NH]C(=O)NCN; 384.5
C-H: CC(C)(C)CNC(=O)N[CH]N + [H]; 387.4
C-N: CC(C)(C)C[NH] + NCN[C]=O; 393.3
C-N: CC(C)(C)CN[C]=O + [NH]CN; 393.8
C-H: CC(C)(C)[CH]NC(=O)NCN + [H]; 397.6
N-H: CC(C)(C)C[N]C(=O)NCN + [H]; 424.7
N-H: CC(C)(C)CNC(=O)NC[NH] + [H]; 426.8
N-H: CC(C)(C)CNC(=O)[N]CN + [H]; 427.7
C-H: [CH2]C(C)(C)CNC(=O)NCN + [H]; 429.8

CC(=O)c1nccc(N)n1

C-C: [CH3] + Nc1ccnc([C]=O)n1; 361.2
C-C: C[C]=O + Nc1ccn[c]n1; 381.1
C-H: [CH2]C(=O)c1nccc(N)n1 + [H]; 399.1
N-H: CC(=O)c1nccc([NH])n1 + [H]; 425.2
C-H: CC(=O)c1n[c]cc(N)n1 + [H]; 450.2
C-N: CC(=O)c1n[c]ccn1 + [NH2]; 451.7
C-H: CC(=O)c1nc[c]c(N)n1 + [H]; 477.8

C=Cc1ccncc1N(C)C

C-N: C=Cc1ccncc1[N]C + [CH3]; 288.5
C-H: [CH2]N(C)c1cnccc1C=C + [H]; 384.6
C-N: C=Cc1[c]cncc1 + C[N]C; 390.5
C-H: C=[C]c1ccncc1N(C)C + [H]; 429.9
C-H: C=Cc1ccn[c]c1N(C)C + [H]; 441.4
C-H: C=Cc1c[c]ncc1N(C)C + [H]; 451.3
C-H: [CH]=Cc1ccncc1N(C)C + [H]; 468.4
C-H: C=Cc1[c]cncc1N(C)C + [H]; 470.2
C-C: [CH]=C + CN(C)c1[c]ccnc1; 474.0